Electron affinities of radicals (computed, isolated molecules, 298.15 K, ±2 kJ/mol)

radical	anion	electron affinity (kJ/mol)
C=CCNC(=O)COS([O])(=O)=O	C=CCNC(=O)COS(=O)(=O)[O-]	518